Vibrations (calculated, isolated molecules, harmonic):

CN(C)[C@@H](C=O)/C=C\O, C6H11NO2:

Harmonic vibrations (cm^-1): 83, 98, 110, 183, 222, 247, 259, 293, 344, 392, 433, 455, 517, 542, 750, 778, 866, 920, 926, 978, 1012, 1041, 1067, 1097, 1122, 1129, 1202, 1231, 1264, 1294, 1298, 1351, 1403, 1419, 1446, 1467, 1489, 1495, 1502, 1513, 1520, 1694, 1779, 2926, 2980, 2984, 2992, 3093, 3098, 3135, 3148, 3198, 3223, 3409
Zero-point energy: 106.4 kcal/mol
Entropy at 298.15 K (vibrations below 60 cm^-1 counted as 60): 401.7 J/(mol K)
Rotational constants (GHz): 1.854, 1.526, 1.036

CN(C)[C@@H](C=O)/C=C/c1ccc([N+](=O)[O-])cc1, C12H14N2O3:

Harmonic vibrations (cm^-1): 14, 34, 53, 55, 66, 76, 105, 150, 185, 201, 242, 258, 271, 296, 300, 361, 394, 398, 416, 424, 466, 494, 513, 531, 590, 641, 677, 697, 760, 827, 838, 847, 873, 888, 898, 983, 996, 997, 1002, 1033, 1060, 1066, 1080, 1119, 1124, 1135, 1139, 1186, 1201, 1224, 1238, 1275, 1300, 1307, 1320, 1334, 1345, 1378, 1385, 1395, 1444, 1447, 1477, 1491, 1502, 1507, 1519, 1535, 1583, 1647, 1651, 1700, 1783, 2934, 2954, 2959, 2962, 3084, 3088, 3130, 3136, 3151, 3159, 3190, 3201, 3236, 3237
Zero-point energy: 154.6 kcal/mol
Entropy at 298.15 K (vibrations below 60 cm^-1 counted as 60): 552.1 J/(mol K)
Rotational constants (GHz): 1.312, 0.156, 0.149